**Proton affinities, calculated (isolated molecules, 298.15 K, machine-learned potential, ±0.6 kcal/mol)**

CN(c1ccccc1)c1ccc(C(O)C=NO)cc1C#N

ion formed: atom; proton affinity (kcal/mol)
C[NH+](c1ccccc1)c1ccc(C(O)C=NO)cc1C#N: N; 218.9
CN(c1ccccc1)c1ccc(C(O)C=[NH+]O)cc1C#N: N; 211.4
CN(c1ccccc1)c1ccc(C(O)C=NO)cc1C#[NH+]: N; 209.0
CN(c1ccccc1)c1ccc(C([OH2+])C=NO)cc1C#N: O; 199.3

CC(=O)C(N)C(=O)OCBr

CC(=O)C([NH3+])C(=O)OCBr: N; 218.8
CC(=O)C(N)C(=[OH+])OCBr: O; 202.8